## Conformers (computed, gas phase, atoms numbered as in the SMILES, hydrogens last, from a machine-learned potential, ±0.1 kcal/mol)

### CC(O)(O)[Si](C)(C)C

| conformer | shape | energy above the lowest (kcal/mol) |
| --- | --- | --- |
| 1 | C1-C2-O3-H12 177°; C1-C2-O4-H13 -54°; C1-C2-Si5-C6 54° | 0.00 |
| 2 | C1-C2-O3-H12 -44°; C1-C2-O4-H13 44°; C1-C2-Si5-C6 60° | 2.20 |
| 3 | C1-C2-O3-H12 -175°; C1-C2-O4-H13 175°; C1-C2-Si5-C6 61° | 3.14 |

### CC(O)(O)c1ccc(Cl)cc1

| conformer | shape | energy above the lowest (kcal/mol) |
| --- | --- | --- |
| 1 | C1-C2-O3-H15 179°; C1-C2-O4-H16 55°; C1-C2-C5-C6 102° | 0.00 |
| 2 | C1-C2-O3-H15 -172°; C1-C2-O4-H16 173°; C1-C2-C5-C6 88° | 2.20 |
| 3 | C1-C2-O3-H15 44°; C1-C2-O4-H16 -44°; C1-C2-C5-C6 88° | 3.70 |
| 4 | C1-C2-O3-H15 -172°; C1-C2-O4-H16 151°; C1-C2-C5-C6 -179° | 5.41 |
| 5 | C1-C2-O3-H15 -48°; C1-C2-O4-H16 47°; C1-C2-C5-C6 180° | 5.53 |

### CC(O)(O)c1ccc(F)cc1

| conformer | shape | energy above the lowest (kcal/mol) |
| --- | --- | --- |
| 1 | C1-C2-O3-H15 -56°; C1-C2-O4-H16 -178°; C1-C2-C5-C6 78° | 0.00 |
| 2 | C1-C2-O3-H15 171°; C1-C2-O4-H16 -173°; C1-C2-C5-C6 89° | 2.17 |
| 3 | C1-C2-O3-H15 -44°; C1-C2-O4-H16 45°; C1-C2-C5-C6 88° | 3.74 |
| 4 | C1-C2-O3-H15 -45°; C1-C2-O4-H16 50°; C1-C2-C5-C6 0° | 5.55 |

### CC(O)(O)c1ccccc1

| conformer | shape | energy above the lowest (kcal/mol) |
| --- | --- | --- |
| 1 | C1-C2-O3-H14 177°; C1-C2-O4-H15 56°; C1-C2-C5-C6 103° | 0.00 |
| 2 | C1-C2-O3-H14 170°; C1-C2-O4-H15 -172°; C1-C2-C5-C6 89° | 1.95 |
| 3 | C1-C2-O3-H14 42°; C1-C2-O4-H15 -46°; C1-C2-C5-C6 88° | 3.87 |
| 4 | C1-C2-O3-H14 -168°; C1-C2-O4-H15 154°; C1-C2-C5-C6 -179° | 4.83 |
| 5 | C1-C2-O3-H14 -46°; C1-C2-O4-H15 47°; C1-C2-C5-C6 0° | 5.66 |

### CC(O)(O)c1cccs1

| conformer | shape | energy above the lowest (kcal/mol) |
| --- | --- | --- |
| 1 | C1-C2-O3-H13 -52°; C1-C2-O4-H14 -178°; C1-C2-C5-C6 84° | 0.00 |
| 2 | C1-C2-O3-H13 177°; C1-C2-O4-H14 54°; C1-C2-C5-C6 100° | 0.21 |
| 3 | C1-C2-O3-H13 171°; C1-C2-O4-H14 -170°; C1-C2-C5-C6 92° | 1.49 |

### CCC(O)(O)B(O)O

| conformer | shape | energy above the lowest (kcal/mol) |
| --- | --- | --- |
| 1 | C1-C2-C3-O4 180°; C2-C3-O4-H14 176°; C2-C3-O5-H15 58°; C2-C3-B6-O7 -51°; C3-B6-O7-H16 -179°; hydrogen bond O8-H···O5 2.13 Å | 0.00 |
| 2 | C1-C2-C3-O4 -62°; C2-C3-O4-H14 -51°; C2-C3-O5-H15 176°; C2-C3-B6-O7 77°; C3-B6-O7-H16 5°; hydrogen bond O8-H···O4 2.24 Å | 0.59 |
| 3 | C1-C2-C3-O4 60°; C2-C3-O4-H14 177°; C2-C3-O5-H15 58°; C2-C3-B6-O7 -52°; C3-B6-O7-H16 -179°; hydrogen bond O8-H···O5 2.12 Å | 0.62 |
| 4 | C1-C2-C3-O4 -62°; C2-C3-O4-H14 167°; C2-C3-O5-H15 58°; C2-C3-B6-O7 33°; C3-B6-O7-H16 177°; hydrogen bond O4-H···O8 2.30 Å | 4.57 |
| 5 | C1-C2-C3-O4 -179°; C2-C3-O4-H14 -164°; C2-C3-O5-H15 -152°; C2-C3-B6-O7 156°; C3-B6-O7-H16 176°; hydrogen bond O5-H···O7 2.22 Å | 6.22 |